Reaction energies (calculated, gas phase, 298.15 K, from a machine-learned potential, ±0.6 kcal/mol)

| reaction | ΔH (kcal/mol) |
| --- | --- |
| acetylene, C#C + Cc1cc(Cl)n[nH]1 → C#Cc1cc(Cl)n[nH]1 + methane, C | -5.8 |
| C=Cc1cc(F)[nH]n1 → C#Cc1cc(F)[nH]n1 + hydrogen, [H][H] | 44.0 |
| C#Cc1[nH]nc(F)c1Cl + hydrogen chloride, Cl → C#Cc1cc(F)n[nH]1 + chlorine, ClCl | 23.8 |
| C#Cc1cc(N)n[nH]1 + acetic acid, CC(=O)O → C#Cc1cc(NC(C)=O)n[nH]1 + water, O | -3.0 |